# Computed isomers (gas phase, 298.15 K)

## C6H13NO (±0.8 kJ/mol)

isomer	ΔH relative to the lowest isomer listed (kJ/mol)
CC[C@H]1N[C@@H]1COC	0
CC[C@H]1N[C@H]1COC	4

## C7H10F2N4 (±2 kJ/mol)

isomer	ΔH relative to the lowest isomer listed (kJ/mol)
NC[C@H](N)c1nc(N)cc(F)c1F	0
NNc1ccc([C@H](N)C(F)F)nc1	73

## C8H13NO3 (±0.9 kJ/mol)

isomer	ΔH relative to the lowest isomer listed (kJ/mol)
CC(=O)[C@H]1CCC[C@H]([N+](=O)[O-])C1	0
CC(=O)[C@H]1CCC[C@@H]([N+](=O)[O-])C1	2

## C9H14O2 (±0.9 kJ/mol)

isomer	ΔH relative to the lowest isomer listed (kJ/mol)
CC/C=C(\CC(=O)O)C1CC1	0
CC/C=C(/CC(=O)O)C1CC1	2

## C11H11N (±0.9 kJ/mol)

isomer	ΔH relative to the lowest isomer listed (kJ/mol)
N#CC[C@H]1C[C@H]1c1ccccc1	0
N#CC[C@H]1C[C@@H]1c1ccccc1	0

## C13H16ClN (±1 kJ/mol)

isomer	ΔH relative to the lowest isomer listed (kJ/mol)
CC(C)(C)/N=C/C=C/c1ccc(Cl)cc1	0
CC(C)(C)/N=C/C=C\c1ccc(Cl)cc1	12
CC(C)(C)/N=C\C=C\c1ccc(Cl)cc1	26
CC(C)(C)/N=C\C=C/c1ccc(Cl)cc1	39

## C16H11N5O2 (±4 kJ/mol)

isomer	ΔH relative to the lowest isomer listed (kJ/mol)
O=Cc1noc2nncc(NCc3ccc4ccccc4n3)c12	0
C#Cn1nnnc1Oc1ccccc1C(=O)Nc1ccccc1	136

## C7H6F3N3O3S (±1.1 kJ/mol)

isomer	ΔH relative to the lowest isomer listed (kJ/mol)
Cc1csc(C(=O)N/C(=N\O)OC(F)(F)F)n1	0
Cc1csc(C(=O)N/C(=N/O)OC(F)(F)F)n1	11